Conformers (calculated, isolated molecules, atoms numbered as in the SMILES, hydrogens last, from a machine-learned potential, ±0.4 kJ/mol):

Nc1coc(C(=O)c2ccc3ccccc3n2)c1

| conformer | shape | energy above the lowest (kJ/mol) |
| --- | --- | --- |
| 1 | H19-N1-C2-C3 -145°; O4-C5-C6-O7 -2°; C5-C6-C8-C9 172° | 0.0 |
| 2 | H19-N1-C2-C3 21°; O4-C5-C6-O7 166°; C5-C6-C8-C9 152° | 8.2 |

CN(C)CCCC1CC1

| conformer | shape | energy above the lowest (kJ/mol) |
| --- | --- | --- |
| 1 | C1-N2-C4-C5 -67°; N2-C4-C5-C6 -56°; C4-C5-C6-C7 -62°; C5-C6-C7-C8 88° | 0.0 |
| 2 | C1-N2-C4-C5 -172°; N2-C4-C5-C6 55°; C4-C5-C6-C7 178°; C5-C6-C7-C8 84° | 1.7 |
| 3 | C1-N2-C4-C5 -173°; N2-C4-C5-C6 51°; C4-C5-C6-C7 57°; C5-C6-C7-C8 149° | 1.9 |
| 4 | C1-N2-C4-C5 -172°; N2-C4-C5-C6 57°; C4-C5-C6-C7 177°; C5-C6-C7-C8 -153° | 2.5 |
| 5 | C1-N2-C4-C5 -171°; N2-C4-C5-C6 173°; C4-C5-C6-C7 -179°; C5-C6-C7-C8 -155° | 3.4 |